Bond dissociation enthalpies (calculated, isolated molecules, 298.15 K, machine-learned potential, ±0.5 kcal/mol)

**NC(=O)C1CCC(Cl)CC1**

bond	radicals formed	bond dissociation enthalpy (kcal/mol)
C-N	[NH2] + O=[C]C1CCC(Cl)CC1	98.6
C-C	N[C]=O + ClC1CC[CH]CC1	86.4
C-Cl	NC(=O)C1CC[CH]CC1 + [Cl]	86.4
N-H	[NH]C(=O)C1CCC(Cl)CC1 + [H]	112.4
C-H	NC(=O)[C]1CCC(Cl)CC1 + [H]	92.6
C-H	NC(=O)C1[CH]CC(Cl)CC1 + [H]	99.9
C-H	NC(=O)C1C[CH]C(Cl)CC1 + [H]	98.8
C-H	NC(=O)C1CC[C](Cl)CC1 + [H]	96.9

**CCOCN**

bond	radicals formed	bond dissociation enthalpy (kcal/mol)
C-C	[CH3] + [CH2]OCN	86.8
C-O	[CH2]C + NC[O]	85.2
C-O	CC[O] + [CH2]N	83.8
C-N	[CH2]OCC + [NH2]	87.7
C-H	[CH2]COCN + [H]	102.5
C-H	C[CH]OCN + [H]	94.6
C-H	CCO[CH]N + [H]	95.8
N-H	CCOC[NH] + [H]	102.2

**O=C(C=CC(O)CF)Cc1ccccc1**

bond	radicals formed	bond dissociation enthalpy (kcal/mol)
C-C	O=[C]Cc1ccccc1 + [CH]=CC(O)CF	96.9
C-C	[CH]=CC(=O)Cc1ccccc1 + O[CH]CF	97.5
C-O	O=C(C=C[CH]CF)Cc1ccccc1 + [OH]	79.6
C-C	O=C(C=C[CH]O)Cc1ccccc1 + [CH2]F	69.5
C-F	[CH2]C(O)C=CC(=O)Cc1ccccc1 + [F]	113.4
C-C	O=[C]C=CC(O)CF + [CH2]c1ccccc1	71.2
C-C	[CH2]C(=O)C=CC(O)CF + [c]1ccccc1	96.7
C-H	O=C([C]=CC(O)CF)Cc1ccccc1 + [H]	108.8
C-H	O=C(C=[C]C(O)CF)Cc1ccccc1 + [H]	107.7
C-H	O=C(C=C[C](O)CF)Cc1ccccc1 + [H]	67.8
O-H	[O]C(C=CC(=O)Cc1ccccc1)CF + [H]	109.0
C-H	O=C(C=CC(O)[CH]F)Cc1ccccc1 + [H]	101.6
C-H	O=C([CH]c1ccccc1)C=CC(O)CF + [H]	83.1
C-H	O=C(C=CC(O)CF)Cc1[c]cccc1 + [H]	112.0
C-H	O=C(C=CC(O)CF)Cc1c[c]ccc1 + [H]	112.7
C-H	O=C(C=CC(O)CF)Cc1cc[c]cc1 + [H]	113.0

**N#CC[SiH2]Cc1ccc(F)cc1**

bond	radicals formed	bond dissociation enthalpy (kcal/mol)
C-C	[C]#N + [CH2][SiH2]Cc1ccc(F)cc1	121.6
C-Si	[CH2]C#N + Fc1ccc(C[SiH2])cc1	84.8
C-Si	N#CC[SiH2] + [CH2]c1ccc(F)cc1	79.8
C-C	[CH2][SiH2]CC#N + Fc1cc[c]cc1	103.5
C-F	N#CC[SiH2]Cc1cc[c]cc1 + [F]	126.5
C-H	N#C[CH][SiH2]Cc1ccc(F)cc1 + [H]	93.8
Si-H	N#CC[SiH]Cc1ccc(F)cc1 + [H]	93.3
C-H	N#CC[SiH2][CH]c1ccc(F)cc1 + [H]	90.0
C-H	N#CC[SiH2]Cc1[c]cc(F)cc1 + [H]	112.9
C-H	N#CC[SiH2]Cc1c[c]c(F)cc1 + [H]	115.2

**C=COC(C#N)C=CC(=C)C**

bond	radicals formed	bond dissociation enthalpy (kcal/mol)
C-O	[CH]=C + C=C(C)C=CC([O])C#N	101.5
C-O	C=C[O] + C=C(C)C=C[CH]C#N	38.0
C-C	C=CO[CH]C=CC(=C)C + [C]#N	94.6
C-C	C=CO[CH]C#N + [CH]=CC(=C)C	91.1
C-C	[CH]=CC(C#N)OC=C + C=[C]C	115.0
C-C	C=[C]C=CC(C#N)OC=C + [CH3]	92.6
C-H	[CH]=COC(C#N)C=CC(=C)C + [H]	112.7
C-H	C=[C]OC(C#N)C=CC(=C)C + [H]	110.5
C-H	C=CO[C](C#N)C=CC(=C)C + [H]	73.8
C-H	C=COC([C]=CC(=C)C)C#N + [H]	111.5
C-H	C=COC(C#N)C=[C]C(=C)C + [H]	103.9
C-H	[CH]=C(C)C=CC(C#N)OC=C + [H]	112.7
C-H	[CH2]C(=C)C=CC(C#N)OC=C + [H]	90.8

**C=CCC=CC[N+](=O)[O-]**

bond	radicals formed	bond dissociation enthalpy (kcal/mol)
C-C	[CH]=C + [CH2]C=CC[N+](=O)[O-]	85.9
C-C	[CH2]C=C + [CH]=CC[N+](=O)[O-]	87.4
C-C	[CH]=CCC=C + [CH2][N+](=O)[O-]	101.3
C-H	[CH]=CCC=CC[N+](=O)[O-] + [H]	111.3
C-H	C=[C]CC=CC[N+](=O)[O-] + [H]	108.3
C-H	C=C[CH]C=CC[N+](=O)[O-] + [H]	75.5
C-H	C=CC[C]=CC[N+](=O)[O-] + [H]	108.7
C-H	C=CCC=[C]C[N+](=O)[O-] + [H]	111.2
C-H	C=CCC=C[CH][N+](=O)[O-] + [H]	83.4
C-N	[CH2]C=CCC=C + O=[N+][O-]	46.4

**NC(=O)c1ccnc(C(=O)O)n1**

bond	radicals formed	bond dissociation enthalpy (kcal/mol)
C-N	[NH2] + O=[C]c1ccnc(C(=O)O)n1	108.1
C-C	N[C]=O + O=C(O)c1n[c]ccn1	99.9
C-C	NC(=O)c1ccn[c]n1 + O=[C]O	99.7
C-O	NC(=O)c1ccnc([C]=O)n1 + [OH]	110.7
N-H	[NH]C(=O)c1ccnc(C(=O)O)n1 + [H]	118.2
C-H	NC(=O)c1[c]cnc(C(=O)O)n1 + [H]	117.7
C-H	NC(=O)c1c[c]nc(C(=O)O)n1 + [H]	109.1
O-H	NC(=O)c1ccnc(C([O])=O)n1 + [H]	111.1

**O=C(O)CC=NCC(F)(F)F**

bond	radicals formed	bond dissociation enthalpy (kcal/mol)
C-O	O=[C]CC=NCC(F)(F)F + [OH]	109.8
C-C	O=[C]O + [CH2]C=NCC(F)(F)F	81.1
C-C	[CH2]C(=O)O + [CH]=NCC(F)(F)F	86.9
C-N	[N]=CCC(=O)O + [CH2]C(F)(F)F	77.1
C-C	[CH2]N=CCC(=O)O + F[C](F)F	87.6
C-F	O=C(O)CC=NC[C](F)F + [F]	127.5
O-H	[O]C(=O)CC=NCC(F)(F)F + [H]	111.1
C-H	O=C(O)[CH]C=NCC(F)(F)F + [H]	87.0
C-H	O=C(O)C[C]=NCC(F)(F)F + [H]	99.6
C-H	O=C(O)CC=N[CH]C(F)(F)F + [H]	90.8